**Conformers (computed, gas phase, atoms numbered as in the SMILES, hydrogens last, from a machine-learned potential, ±0.004 eV)**

CSCNc1cccc(SC)c1

conformer: shape, ΔE (eV)
- 1: C1-S2-C3-N4 -59°; S2-C3-N4-C5 -85°; C3-N4-C5-C6 -159°; C8-C9-S10-C11 -177°, 0.000
- 2: C1-S2-C3-N4 69°; S2-C3-N4-C5 174°; C3-N4-C5-C6 -165°; C8-C9-S10-C11 1°, 0.004
- 3: C1-S2-C3-N4 70°; S2-C3-N4-C5 175°; C3-N4-C5-C6 19°; C8-C9-S10-C11 0°, 0.015
- 4: C1-S2-C3-N4 62°; S2-C3-N4-C5 61°; C3-N4-C5-C6 -163°; C8-C9-S10-C11 85°, 0.031
- 5: C1-S2-C3-N4 70°; S2-C3-N4-C5 174°; C3-N4-C5-C6 -163°; C8-C9-S10-C11 56°, 0.051

CC(=O)c1ccccc1Sc1cc2nnsc2cn1

- 1: C1-C2-C4-C5 -134°; C8-C9-S10-C11 -119°; C9-S10-C11-C12 19°, 0.000
- 2: C1-C2-C4-C5 143°; C8-C9-S10-C11 116°; C9-S10-C11-C12 -158°, 0.025
- 3: C1-C2-C4-C5 139°; C8-C9-S10-C11 122°; C9-S10-C11-C12 167°, 0.033
- 4: C1-C2-C4-C5 -39°; C8-C9-S10-C11 133°; C9-S10-C11-C12 168°, 0.041
- 5: C1-C2-C4-C5 136°; C8-C9-S10-C11 -83°; C9-S10-C11-C12 172°, 0.049

O=C(O)CCC(=O)NO

- 1: O1-C2-O3-H10 0°; O1-C2-C4-C5 -3°; C2-C4-C5-C6 -72°; C4-C5-C6-O7 -74°; C5-C6-N8-O9 -171°; hydrogen bond N8-H···O1 2.25 Å; hydrogen bond O9-H···O7 1.95 Å, 0.000
- 2: O1-C2-O3-H10 0°; O1-C2-C4-C5 5°; C2-C4-C5-C6 73°; C4-C5-C6-O7 75°; C5-C6-N8-O9 -15°; hydrogen bond O9-H···O1 1.91 Å, 0.068
- 3: O1-C2-O3-H10 0°; O1-C2-C4-C5 8°; C2-C4-C5-C6 69°; C4-C5-C6-O7 34°; C5-C6-N8-O9 -170°; hydrogen bond O9-H···O7 1.96 Å, 0.095

CC(=O)CCP(C)(C)=O

- 1: C1-C2-C4-C5 -154°; C2-C4-C5-P6 63°; C4-C5-P6-C7 137°, 0.000
- 2: C1-C2-C4-C5 174°; C2-C4-C5-P6 -176°; C4-C5-P6-C7 -77°, 0.052
- 3: C1-C2-C4-C5 176°; C2-C4-C5-P6 170°; C4-C5-P6-C7 76°, 0.054